# Binding of pairs of molecules, calculated (isolated molecules, best geometry found, against the relaxed molecules far apart, machine-learned potential, ±0.004 eV)

| pair | interaction energy (eV) | closest contact |
| --- | --- | --- |
| CO/C=C/CCl with CC(N)=O | -0.288 | Cl···H 2.46 Å |
| ClCN1CC1 with ClC(Cl)Cl | -0.236 | N···H 2.19 Å |
| F[C@@H]1CCO1 with c1cc[nH]c1 | -0.298 | F···H 2.28 Å |
| CC(CN)CN with c1cc[nH]c1 | -0.381 | N···H 2.05 Å |